Conformers, computed (isolated molecules, atoms numbered as in the SMILES, hydrogens last, ±0.004 eV)

O=C(O)[C@H]1CC[C@H]1c1ccco1

{"conformer": "1", "shape": "O1-C2-O3-H13 -3°; O1-C2-C4-C5 -13°; C6-C7-C8-C9 24°", "relative_energy_ev": 0.000}
{"conformer": "2", "shape": "O1-C2-O3-H13 -3°; O1-C2-C4-C5 -4°; C6-C7-C8-C9 -138°", "relative_energy_ev": 0.024}
{"conformer": "3", "shape": "O1-C2-O3-H13 -2°; O1-C2-C4-C5 3°; C6-C7-C8-C9 -145°", "relative_energy_ev": 0.050}
{"conformer": "4", "shape": "O1-C2-O3-H13 2°; O1-C2-C4-C5 159°; C6-C7-C8-C9 14°", "relative_energy_ev": 0.070}
{"conformer": "5", "shape": "O1-C2-O3-H13 1°; O1-C2-C4-C5 172°; C6-C7-C8-C9 -156°", "relative_energy_ev": 0.094}

O=C(O)[C@H]1CC[C@@H]1c1ccco1

{"conformer": "1", "shape": "O1-C2-O3-H13 1°; O1-C2-C4-C5 -78°; C6-C7-C8-C9 132°", "relative_energy_ev": 0.000}
{"conformer": "2", "shape": "O1-C2-O3-H13 0°; O1-C2-C4-C5 -68°; C6-C7-C8-C9 132°", "relative_energy_ev": 0.001}
{"conformer": "3", "shape": "O1-C2-O3-H13 1°; O1-C2-C4-C5 -87°; C6-C7-C8-C9 132°", "relative_energy_ev": 0.070}
{"conformer": "4", "shape": "O1-C2-O3-H13 -1°; O1-C2-C4-C5 -11°; C6-C7-C8-C9 134°", "relative_energy_ev": 0.079}

CO[C@]1(Cl)C[C@H]1Nc1cccc(N[C@H](c2nnns2)[N+](=O)[O-])c1

{"conformer": "1", "shape": "C1-O2-C3-Cl4 72°; C5-C6-N7-C8 -63°; C6-N7-C8-C9 165°; C11-C12-N13-C14 6°; C12-N13-C14-C15 -175°", "relative_energy_ev": 0.000}
{"conformer": "2", "shape": "C1-O2-C3-Cl4 -69°; C5-C6-N7-C8 -62°; C6-N7-C8-C9 -18°; C11-C12-N13-C14 11°; C12-N13-C14-C15 -177°", "relative_energy_ev": 0.003}
{"conformer": "3", "shape": "C1-O2-C3-Cl4 72°; C5-C6-N7-C8 -64°; C6-N7-C8-C9 -18°; C11-C12-N13-C14 9°; C12-N13-C14-C15 -177°", "relative_energy_ev": 0.012}
{"conformer": "4", "shape": "C1-O2-C3-Cl4 72°; C5-C6-N7-C8 -67°; C6-N7-C8-C9 -15°; C11-C12-N13-C14 -177°; C12-N13-C14-C15 -175°", "relative_energy_ev": 0.017}
{"conformer": "5", "shape": "C1-O2-C3-Cl4 -66°; C5-C6-N7-C8 152°; C6-N7-C8-C9 26°; C11-C12-N13-C14 9°; C12-N13-C14-C15 -177°", "relative_energy_ev": 0.045}

CO[C@]1(Cl)C[C@@H]1Nc1cccc(N[C@H](c2nnns2)[N+](=O)[O-])c1

{"conformer": "1", "shape": "C1-O2-C3-Cl4 -68°; C5-C6-N7-C8 -173°; C6-N7-C8-C9 -162°; C11-C12-N13-C14 -170°; C12-N13-C14-C15 -178°", "relative_energy_ev": 0.000}
{"conformer": "2", "shape": "C1-O2-C3-Cl4 70°; C5-C6-N7-C8 -134°; C6-N7-C8-C9 177°; C11-C12-N13-C14 -152°; C12-N13-C14-C15 178°", "relative_energy_ev": 0.062}
{"conformer": "3", "shape": "C1-O2-C3-Cl4 74°; C5-C6-N7-C8 63°; C6-N7-C8-C9 -163°; C11-C12-N13-C14 11°; C12-N13-C14-C15 -178°", "relative_energy_ev": 0.069}
{"conformer": "4", "shape": "C1-O2-C3-Cl4 73°; C5-C6-N7-C8 -159°; C6-N7-C8-C9 20°; C11-C12-N13-C14 -177°; C12-N13-C14-C15 -176°", "relative_energy_ev": 0.112}
{"conformer": "5", "shape": "C1-O2-C3-Cl4 71°; C5-C6-N7-C8 -145°; C6-N7-C8-C9 172°; C11-C12-N13-C14 8°; C12-N13-C14-C15 -176°", "relative_energy_ev": 0.116}

CO[C@]1(Cl)C[C@@H]1Nc1cccc(N[C@@H](c2nnns2)[N+](=O)[O-])c1

{"conformer": "1", "shape": "C1-O2-C3-Cl4 73°; C5-C6-N7-C8 60°; C6-N7-C8-C9 -162°; C11-C12-N13-C14 172°; C12-N13-C14-C15 180°", "relative_energy_ev": 0.000}
{"conformer": "2", "shape": "C1-O2-C3-Cl4 74°; C5-C6-N7-C8 -155°; C6-N7-C8-C9 -163°; C11-C12-N13-C14 171°; C12-N13-C14-C15 175°", "relative_energy_ev": 0.018}
{"conformer": "3", "shape": "C1-O2-C3-Cl4 -63°; C5-C6-N7-C8 -158°; C6-N7-C8-C9 170°; C11-C12-N13-C14 -11°; C12-N13-C14-C15 177°", "relative_energy_ev": 0.048}
{"conformer": "4", "shape": "C1-O2-C3-Cl4 72°; C5-C6-N7-C8 66°; C6-N7-C8-C9 16°; C11-C12-N13-C14 173°; C12-N13-C14-C15 176°", "relative_energy_ev": 0.065}
{"conformer": "5", "shape": "C1-O2-C3-Cl4 71°; C5-C6-N7-C8 -144°; C6-N7-C8-C9 172°; C11-C12-N13-C14 -6°; C12-N13-C14-C15 175°", "relative_energy_ev": 0.081}

CC(=O)OCNc1ccccc1

{"conformer": "1", "shape": "C1-C2-O4-C5 178°; C2-O4-C5-N6 -70°; O4-C5-N6-C7 -64°; C5-N6-C7-C8 170°", "relative_energy_ev": 0.000}
{"conformer": "2", "shape": "C1-C2-O4-C5 -179°; C2-O4-C5-N6 173°; O4-C5-N6-C7 -66°; C5-N6-C7-C8 -14°", "relative_energy_ev": 0.099}
{"conformer": "3", "shape": "C1-C2-O4-C5 179°; C2-O4-C5-N6 170°; O4-C5-N6-C7 -68°; C5-N6-C7-C8 168°", "relative_energy_ev": 0.099}
{"conformer": "4", "shape": "C1-C2-O4-C5 178°; C2-O4-C5-N6 -177°; O4-C5-N6-C7 67°; C5-N6-C7-C8 -169°", "relative_energy_ev": 0.100}